Calculated enthalpies of homolysis (isolated molecules, 298.15 K, ±2 kJ/mol)

**CC(=O)NC1CCC([N+](=O)[O-])CC1**

bond: radicals formed; enthalpy of homolysis (kJ/mol)
C-C: methyl radical ([CH3]) + O=[C]NC1CCC([N+](=O)[O-])CC1; 371
C-N: acetyl radical (C[C]=O) + [NH]C1CCC([N+](=O)[O-])CC1; 405
C-N: CC([NH])=O + O=[N+]([O-])C1CC[CH]CC1; 403
C-H: [CH2]C(=O)NC1CCC([N+](=O)[O-])CC1 + hydrogen atom ([H]); 412
N-H: CC(=O)[N]C1CCC([N+](=O)[O-])CC1 + hydrogen atom ([H]); 450
C-H: CC(=O)N[C]1CCC([N+](=O)[O-])CC1 + hydrogen atom ([H]); 399
C-H: CC(=O)NC1[CH]CC([N+](=O)[O-])CC1 + hydrogen atom ([H]); 418
C-H: CC(=O)NC1C[CH]C([N+](=O)[O-])CC1 + hydrogen atom ([H]); 416
C-H: CC(=O)NC1CC[C]([N+](=O)[O-])CC1 + hydrogen atom ([H]); 396
C-N: CC(=O)NC1CC[CH]CC1 + O=[N+][O-]; 262

**CC(=O)NC1CCC(c2ccccc2)CC1**

C-C: methyl radical ([CH3]) + O=[C]NC1CCC(c2ccccc2)CC1; 368
C-N: acetyl radical (C[C]=O) + [NH]C1CCC(c2ccccc2)CC1; 405
C-N: CC([NH])=O + [CH]1CCC(c2ccccc2)CC1; 404
C-C: CC(=O)NC1CC[CH]CC1 + phenyl radical ([c]1ccccc1); 427
C-H: [CH2]C(=O)NC1CCC(c2ccccc2)CC1 + hydrogen atom ([H]); 412
N-H: CC(=O)[N]C1CCC(c2ccccc2)CC1 + hydrogen atom ([H]); 448
C-H: CC(=O)N[C]1CCC(c2ccccc2)CC1 + hydrogen atom ([H]); 399
C-H: CC(=O)NC1[CH]CC(c2ccccc2)CC1 + hydrogen atom ([H]); 416
C-H: CC(=O)NC1C[CH]C(c2ccccc2)CC1 + hydrogen atom ([H]); 414
C-H: CC(=O)NC1CC[C](c2ccccc2)CC1 + hydrogen atom ([H]); 371
C-H: CC(=O)NC1CCC(c2[c]cccc2)CC1 + hydrogen atom ([H]); 468
C-H: CC(=O)NC1CCC(c2c[c]ccc2)CC1 + hydrogen atom ([H]); 470
C-H: CC(=O)NC1CCC(c2cc[c]cc2)CC1 + hydrogen atom ([H]); 472

**CC(=O)OC1CCC(C#N)CC1**

C-C: methyl radical ([CH3]) + N#CC1CCC(O[C]=O)CC1; 392
C-O: acetyl radical (C[C]=O) + N#CC1CCC([O])CC1; 425
C-O: CC([O])=O + N#CC1CC[CH]CC1; 379
C-C: CC(=O)OC1CC[CH]CC1 + [C]#N; 504
C-H: [CH2]C(=O)OC1CCC(C#N)CC1 + hydrogen atom ([H]); 412
C-H: CC(=O)O[C]1CCC(C#N)CC1 + hydrogen atom ([H]); 416
C-H: CC(=O)OC1[CH]CC(C#N)CC1 + hydrogen atom ([H]); 420
C-H: CC(=O)OC1C[CH]C(C#N)CC1 + hydrogen atom ([H]); 421
C-H: CC(=O)OC1CC[C](C#N)CC1 + hydrogen atom ([H]); 381

**CC(=O)OC1CCC(C2CC2)CC1**

C-C: methyl radical ([CH3]) + O=[C]OC1CCC(C2CC2)CC1; 391
C-O: acetyl radical (C[C]=O) + [O]C1CCC(C2CC2)CC1; 421
C-O: CC([O])=O + [CH]1CCC(C2CC2)CC1; 381
C-C: CC(=O)OC1CC[CH]CC1 + [CH]1CC1; 412
C-H: [CH2]C(=O)OC1CCC(C2CC2)CC1 + hydrogen atom ([H]); 420
C-H: CC(=O)O[C]1CCC(C2CC2)CC1 + hydrogen atom ([H]); 417
C-H: CC(=O)OC1[CH]CC(C2CC2)CC1 + hydrogen atom ([H]); 419
C-H: CC(=O)OC1C[CH]C(C2CC2)CC1 + hydrogen atom ([H]); 416
C-H: CC(=O)OC1CC[C](C2CC2)CC1 + hydrogen atom ([H]); 404
C-H: CC(=O)OC1CCC([C]2CC2)CC1 + hydrogen atom ([H]); 446
C-H: CC(=O)OC1CCC(C2[CH]C2)CC1 + hydrogen atom ([H]); 455

**CC(=O)OC1CCC(CN)CC1**

C-C: methyl radical ([CH3]) + NCC1CCC(O[C]=O)CC1; 391
C-O: acetyl radical (C[C]=O) + NCC1CCC([O])CC1; 421
C-O: CC([O])=O + NCC1CC[CH]CC1; 381
C-C: CC(=O)OC1CC[CH]CC1 + [CH2]N; 342
C-N: [CH2]C1CCC(OC(C)=O)CC1 + amino radical ([NH2]); 358
C-H: [CH2]C(=O)OC1CCC(CN)CC1 + hydrogen atom ([H]); 413
C-H: CC(=O)O[C]1CCC(CN)CC1 + hydrogen atom ([H]); 417
C-H: CC(=O)OC1[CH]CC(CN)CC1 + hydrogen atom ([H]); 421
C-H: CC(=O)OC1C[CH]C(CN)CC1 + hydrogen atom ([H]); 417
C-H: CC(=O)OC1CC[C](CN)CC1 + hydrogen atom ([H]); 409
C-H: CC(=O)OC1CCC([CH]N)CC1 + hydrogen atom ([H]); 386
N-H: CC(=O)OC1CCC(C[NH])CC1 + hydrogen atom ([H]); 415

**CC(=O)OC1CCC(N(C)C)CC1**

C-C: methyl radical ([CH3]) + CN(C)C1CCC(O[C]=O)CC1; 390
C-O: acetyl radical (C[C]=O) + CN(C)C1CCC([O])CC1; 421
C-O: CC([O])=O + CN(C)C1CC[CH]CC1; 381
C-N: CC(=O)OC1CC[CH]CC1 + C[N]C; 325
C-N: C[N]C1CCC(OC(C)=O)CC1 + methyl radical ([CH3]); 320
C-H: [CH2]C(=O)OC1CCC(N(C)C)CC1 + hydrogen atom ([H]); 412
C-H: CC(=O)O[C]1CCC(N(C)C)CC1 + hydrogen atom ([H]); 415
C-H: CC(=O)OC1[CH]CC(N(C)C)CC1 + hydrogen atom ([H]); 417
C-H: CC(=O)OC1C[CH]C(N(C)C)CC1 + hydrogen atom ([H]); 413
C-H: CC(=O)OC1CC[C](N(C)C)CC1 + hydrogen atom ([H]); 385
C-H: [CH2]N(C)C1CCC(OC(C)=O)CC1 + hydrogen atom ([H]); 387

**CC(=O)OC1CCC(S(C)=O)CC1**

C-C: methyl radical ([CH3]) + CS(=O)C1CCC(O[C]=O)CC1; 394
C-O: acetyl radical (C[C]=O) + CS(=O)C1CCC([O])CC1; 423
C-O: CC([O])=O + CS(=O)C1CC[CH]CC1; 381
C-S: CC(=O)OC1CC[CH]CC1 + C[S]=O; 225
C-S: CC(=O)OC1CCC([S]=O)CC1 + methyl radical ([CH3]); 226
C-H: [CH2]C(=O)OC1CCC(S(C)=O)CC1 + hydrogen atom ([H]); 414
C-H: CC(=O)O[C]1CCC(S(C)=O)CC1 + hydrogen atom ([H]); 417
C-H: CC(=O)OC1[CH]CC(S(C)=O)CC1 + hydrogen atom ([H]); 421
C-H: CC(=O)OC1C[CH]C(S(C)=O)CC1 + hydrogen atom ([H]); 405
C-H: CC(=O)OC1CC[C](S(C)=O)CC1 + hydrogen atom ([H]); 403
C-H: [CH2]S(=O)C1CCC(OC(C)=O)CC1 + hydrogen atom ([H]); 421

**CC(=O)OC1CCC(S)CC1**

C-C: methyl radical ([CH3]) + O=[C]OC1CCC(S)CC1; 393
C-O: acetyl radical (C[C]=O) + [O]C1CCC(S)CC1; 422
C-O: CC([O])=O + SC1CC[CH]CC1; 379
C-S: CC(=O)OC1CC[CH]CC1 + sulfanyl radical ([SH]); 313
C-H: [CH2]C(=O)OC1CCC(S)CC1 + hydrogen atom ([H]); 412
C-H: CC(=O)O[C]1CCC(S)CC1 + hydrogen atom ([H]); 417
C-H: CC(=O)OC1[CH]CC(S)CC1 + hydrogen atom ([H]); 418
C-H: CC(=O)OC1C[CH]C(S)CC1 + hydrogen atom ([H]); 413
C-H: CC(=O)OC1CC[C](S)CC1 + hydrogen atom ([H]); 391
S-H: CC(=O)OC1CCC([S])CC1 + hydrogen atom ([H]); 367